Geometry of O=S(=O)(N[C@@]12NCCC[C@H]1CCCS2)[C@@]12COC[C@@H]1SC[C@@H]2O, C14H24N2O4S3, computed (isolated molecules, Å, at the energy minimum)

47
O=S(=O)(N[C@@]12NCCC[C@H]1CCCS2)[C@@]12COC[C@@H]1SC[C@@H]2O
H 4.1174 0.9610 1.7285
C 2.0222 1.0474 1.2057
C -0.9728 0.6843 -0.7385
H -0.8516 0.4904 -4.0851
H 1.4026 0.5108 -3.1018
N 0.1760 1.0956 -1.5412
O 1.7805 1.9483 2.2585
C -2.1763 0.2950 -1.6273
C 2.2755 -0.8165 2.9641
H -2.6958 0.8539 1.7332
H 3.7567 1.9886 0.3195
C 0.5758 0.0926 -2.5306
H 1.8364 -1.8448 -0.1241
H 2.4061 -3.1542 1.8071
H 2.5596 0.0630 3.5338
C -2.9261 1.6189 0.9941
H -4.2014 -0.3799 -1.5354
H 0.8255 1.9878 2.3849
C -1.7751 -0.7880 -2.6301
C 3.1249 -2.3635 1.5636
H -0.8622 -1.3813 -0.3389
O -0.2337 -2.1456 1.7546
S -0.0347 -0.7397 1.5666
H -0.2241 -1.1516 -4.1002
S -1.3698 2.1591 0.2453
C 2.4811 -1.3629 0.6085
O -0.5932 0.1941 2.4958
S 3.6992 -0.3302 -0.2780
H -2.6254 -0.9890 -3.2839
H -3.2908 2.4985 1.5237
C 1.7216 -0.4230 1.5678
H -4.8519 0.8387 0.5126
H -0.0668 1.9623 -2.0091
H -4.2093 1.9447 -0.6962
H 1.4486 1.3117 0.3149
H 4.0456 -2.7938 1.1807
C 3.4946 1.0723 0.8423
H -3.2298 -0.9005 -0.1713
H -2.3855 1.2034 -2.2022
C -0.5625 -0.3477 -3.4447
O 3.4306 -1.5974 2.7129
C -3.4298 -0.0543 -0.8345
N -0.6207 -0.4893 0.0631
H -1.5646 -1.7363 -2.1228
H 0.9797 -0.7646 -1.9897
C -3.9444 1.1278 -0.0213
H 1.5385 -1.3962 3.5252

Rotational constants (GHz): 0.369, 0.184, 0.163